Calculated conformers (gas phase, atoms numbered as in the SMILES, hydrogens last, machine-learned potential, ±0.4 kJ/mol)

O=CN(CC(F)F)CC1CCC1

conformer  shape                                                                                       energy above the lowest (kJ/mol)
1          O1-C2-N3-C4 -2°; C2-N3-C4-C5 82°; N3-C4-C5-F6 62°; C2-N3-C8-C9 101°; N3-C8-C9-C10 -175°     0.00
2          O1-C2-N3-C4 4°; C2-N3-C4-C5 -73°; N3-C4-C5-F6 -65°; C2-N3-C8-C9 112°; N3-C8-C9-C10 -170°    0.28
3          O1-C2-N3-C4 1°; C2-N3-C4-C5 -80°; N3-C4-C5-F6 -179°; C2-N3-C8-C9 -105°; N3-C8-C9-C10 179°   1.48
4          O1-C2-N3-C4 -4°; C2-N3-C4-C5 73°; N3-C4-C5-F6 61°; C2-N3-C8-C9 -125°; N3-C8-C9-C10 175°     3.28
5          O1-C2-N3-C4 -179°; C2-N3-C4-C5 -100°; N3-C4-C5-F6 176°; C2-N3-C8-C9 -96°; N3-C8-C9-C10 68°  7.47

O=CN(CC1CC1)C[N+](=O)[O-]

conformer  shape                                                                                      energy above the lowest (kJ/mol)
1          O1-C2-N3-C4 171°; C2-N3-C4-C5 139°; N3-C4-C5-C6 90°; C2-N3-C8-N9 96°; N3-C8-N9-O10 -10°    0.00
2          O1-C2-N3-C4 -178°; C2-N3-C4-C5 113°; N3-C4-C5-C6 156°; C2-N3-C8-N9 -91°; N3-C8-N9-O10 21°  0.46
3          O1-C2-N3-C4 -5°; C2-N3-C4-C5 -101°; N3-C4-C5-C6 144°; C2-N3-C8-N9 85°; N3-C8-N9-O10 -41°   4.11
4          O1-C2-N3-C4 174°; C2-N3-C4-C5 117°; N3-C4-C5-C6 -79°; C2-N3-C8-N9 91°; N3-C8-N9-O10 175°   4.34

O=CN(C[C@@H]1CO1)CC(F)(F)F

conformer  shape                                                                                      energy above the lowest (kJ/mol)
1          O1-C2-N3-C4 2°; C2-N3-C4-C5 94°; N3-C4-C5-C6 143°; C2-N3-C8-C9 98°; N3-C8-C9-F10 -61°      0.00
2          O1-C2-N3-C4 -179°; C2-N3-C4-C5 -76°; N3-C4-C5-C6 147°; C2-N3-C8-C9 110°; N3-C8-C9-F10 64°  7.91
3          O1-C2-N3-C4 1°; C2-N3-C4-C5 85°; N3-C4-C5-C6 -96°; C2-N3-C8-C9 95°; N3-C8-C9-F10 59°       8.97

O=CN(CCC(=O)O)CB(O)O

conformer  shape                                                                                                                       energy above the lowest (kJ/mol)
1          O1-C2-N3-C4 172°; C2-N3-C4-C5 -106°; N3-C4-C5-C6 68°; C4-C5-C6-O7 22°; C5-C6-O8-H18 -179°; hydrogen bond O11-H···O1 1.85 Å  0.00
2          O1-C2-N3-C4 -1°; C2-N3-C4-C5 -79°; N3-C4-C5-C6 -74°; C4-C5-C6-O7 164°; C5-C6-O8-H18 -178°                                   30.75
3          O1-C2-N3-C4 5°; C2-N3-C4-C5 -72°; N3-C4-C5-C6 -172°; C4-C5-C6-O7 7°; C5-C6-O8-H18 -179°                                     36.74

O=CN(CCC(=O)O)CC(F)(F)F

conformer  shape                                                                                       energy above the lowest (kJ/mol)
1          O1-C2-N3-C4 -177°; C2-N3-C4-C5 104°; N3-C4-C5-C6 -68°; C4-C5-C6-O7 -23°; C5-C6-O8-H19 178°  0.00
2          O1-C2-N3-C4 7°; C2-N3-C4-C5 -107°; N3-C4-C5-C6 -81°; C4-C5-C6-O7 -12°; C5-C6-O8-H19 179°    1.00
3          O1-C2-N3-C4 -3°; C2-N3-C4-C5 74°; N3-C4-C5-C6 179°; C4-C5-C6-O7 -2°; C5-C6-O8-H19 -180°     1.31
4          O1-C2-N3-C4 -179°; C2-N3-C4-C5 77°; N3-C4-C5-C6 69°; C4-C5-C6-O7 13°; C5-C6-O8-H19 -178°    1.55
5          O1-C2-N3-C4 6°; C2-N3-C4-C5 96°; N3-C4-C5-C6 -53°; C4-C5-C6-O7 85°; C5-C6-O8-H19 173°       3.16

O=CN(CCC(=O)O)C[C@@H]1CO1

conformer  shape                                                                                      energy above the lowest (kJ/mol)
1          O1-C2-N3-C4 180°; C2-N3-C4-C5 -108°; N3-C4-C5-C6 70°; C4-C5-C6-O7 11°; C5-C6-O8-H18 -179°  0.00
2          O1-C2-N3-C4 2°; C2-N3-C4-C5 -80°; N3-C4-C5-C6 179°; C4-C5-C6-O7 2°; C5-C6-O8-H18 -180°     4.82
3          O1-C2-N3-C4 179°; C2-N3-C4-C5 120°; N3-C4-C5-C6 -172°; C4-C5-C6-O7 6°; C5-C6-O8-H18 -179°  5.26
4          O1-C2-N3-C4 -3°; C2-N3-C4-C5 74°; N3-C4-C5-C6 68°; C4-C5-C6-O7 11°; C5-C6-O8-H18 -179°     5.92
5          O1-C2-N3-C4 -7°; C2-N3-C4-C5 70°; N3-C4-C5-C6 75°; C4-C5-C6-O7 26°; C5-C6-O8-H18 -177°     8.30